Vibrations (calculated, isolated molecules, harmonic):

OB(O)[C@@H]1CCC[C@@H]1/N=N\c1nnno1, C6H10BN5O3:

Frequencies (harmonic, cm-1): 32, 36, 67, 77, 85, 102, 137, 167, 245, 279, 330, 381, 433, 481, 500, 550, 571, 619, 637, 646, 657, 677, 727, 767, 775, 834, 848, 885, 911, 956, 969, 983, 1019, 1031, 1033, 1045, 1076, 1086, 1115, 1125, 1144, 1198, 1235, 1270, 1284, 1302, 1316, 1334, 1345, 1353, 1377, 1428, 1434, 1442, 1496, 1506, 1522, 1526, 1604, 3021, 3035, 3048, 3058, 3070, 3110, 3127, 3132, 3721, 3850
Zero-point energy: 118.9 kcal/mol
Entropy at 298.15 K (vibrations below 60 cm^-1 counted as 60): 490.3 J/(mol K)
Rotational constants (GHz): 1.347, 0.336, 0.304

COC(=O)c1n[nH]c2c1CCC[C@@H]2C(=O)OC(F)(F)F, C11H11F3N2O4:

Frequencies (harmonic, cm-1): 18, 36, 43, 65, 76, 96, 112, 121, 145, 163, 183, 216, 231, 261, 284, 304, 348, 359, 391, 409, 444, 453, 475, 559, 570, 592, 610, 641, 658, 673, 695, 702, 777, 802, 814, 830, 872, 890, 910, 929, 982, 997, 1018, 1075, 1093, 1108, 1165, 1168, 1185, 1197, 1200, 1222, 1230, 1242, 1262, 1272, 1293, 1297, 1307, 1329, 1359, 1376, 1381, 1385, 1439, 1466, 1487, 1494, 1497, 1501, 1506, 1509, 1553, 1628, 1767, 1839, 2996, 3029, 3043, 3044, 3065, 3095, 3107, 3119, 3146, 3181, 3663
Zero-point energy: 143.1 kcal/mol
Entropy at 298.15 K (vibrations below 60 cm^-1 counted as 60): 574.9 J/(mol K)
Rotational constants (GHz): 0.940, 0.141, 0.128

CC(=O)[C@@H]1C(=O)NC(=O)[C@@H]1CN, C7H10N2O3:

Frequencies (harmonic, cm-1): 22, 99, 118, 135, 157, 174, 201, 246, 275, 301, 345, 415, 452, 522, 542, 583, 626, 654, 671, 694, 777, 788, 850, 885, 933, 957, 990, 1006, 1048, 1067, 1132, 1189, 1201, 1236, 1247, 1269, 1307, 1332, 1362, 1372, 1379, 1396, 1423, 1466, 1486, 1504, 1659, 1765, 1796, 1838, 3045, 3054, 3070, 3085, 3131, 3133, 3168, 3512, 3601, 3624
Zero-point energy: 110.5 kcal/mol
Entropy at 298.15 K (vibrations below 60 cm^-1 counted as 60): 440.0 J/(mol K)
Rotational constants (GHz): 1.233, 0.993, 0.667

CCO[C@@H]1[C@@H](SC)[C@@H](S(C)(=O)=O)[C@@]2(SC)C[C@@]12OCCC(N)=O, C14H25NO5S3:

Frequencies (harmonic, cm-1): 11, 34, 42, 46, 54, 65, 69, 78, 83, 86, 102, 119, 139, 146, 153, 168, 178, 190, 201, 207, 221, 229, 240, 247, 253, 272, 273, 288, 306, 329, 344, 370, 390, 406, 449, 458, 489, 519, 530, 536, 564, 594, 618, 667, 695, 708, 729, 740, 758, 780, 810, 815, 824, 848, 897, 914, 944, 952, 969, 978, 982, 984, 986, 994, 1000, 1015, 1029, 1047, 1057, 1061, 1071, 1078, 1105, 1134, 1137, 1156, 1173, 1189, 1195, 1216, 1232, 1239, 1265, 1275, 1279, 1307, 1316, 1318, 1334, 1349, 1350, 1355, 1366, 1371, 1382, 1403, 1418, 1429, 1448, 1457, 1469, 1471, 1473, 1475, 1487, 1490, 1490, 1499, 1504, 1516, 1525, 1631, 1764, 2987, 3029, 3043, 3045, 3046, 3049, 3051, 3056, 3058, 3061, 3086, 3106, 3112, 3128, 3130, 3131, 3137, 3147, 3153, 3162, 3163, 3173, 3242, 3603, 3744
Zero-point energy: 246.0 kcal/mol
Entropy at 298.15 K (vibrations below 60 cm^-1 counted as 60): 747.1 J/(mol K)
Rotational constants (GHz): 0.326, 0.154, 0.134

CCO[C@@H]1[C@H](SC)[C@@H](S(C)(=O)=O)[C@@]2(SC)C[C@@]12OCCC(N)=O, C14H25NO5S3:

Frequencies (harmonic, cm-1): 14, 22, 32, 38, 42, 45, 61, 71, 78, 86, 102, 124, 132, 136, 142, 150, 157, 176, 179, 197, 211, 224, 226, 238, 247, 254, 260, 286, 296, 321, 343, 369, 377, 404, 428, 444, 492, 513, 522, 532, 545, 607, 626, 677, 680, 714, 731, 739, 779, 793, 813, 824, 846, 854, 893, 910, 938, 942, 957, 973, 979, 981, 986, 990, 1002, 1004, 1037, 1058, 1070, 1075, 1093, 1103, 1110, 1130, 1146, 1164, 1167, 1182, 1185, 1191, 1226, 1247, 1269, 1274, 1291, 1306, 1313, 1319, 1332, 1352, 1353, 1356, 1360, 1367, 1370, 1399, 1406, 1443, 1447, 1448, 1457, 1472, 1474, 1480, 1485, 1487, 1492, 1502, 1508, 1525, 1533, 1629, 1765, 3004, 3026, 3040, 3046, 3048, 3049, 3050, 3051, 3063, 3075, 3082, 3094, 3104, 3128, 3134, 3137, 3140, 3145, 3161, 3163, 3168, 3187, 3241, 3612, 3755
Zero-point energy: 245.7 kcal/mol
Entropy at 298.15 K (vibrations below 60 cm^-1 counted as 60): 760.0 J/(mol K)
Rotational constants (GHz): 0.313, 0.129, 0.113

CC[Si@@](C)(CCCC[C@@H]1CCCCN1)c1ccnnc1, C16H29N3Si:

Frequencies (harmonic, cm-1): 16, 26, 31, 35, 55, 58, 70, 88, 110, 124, 143, 150, 167, 184, 193, 216, 232, 244, 249, 260, 270, 295, 340, 350, 357, 412, 441, 459, 468, 476, 510, 579, 603, 658, 672, 695, 712, 731, 744, 771, 773, 789, 806, 814, 827, 837, 853, 871, 890, 936, 943, 967, 974, 978, 984, 996, 1002, 1005, 1020, 1039, 1057, 1071, 1076, 1082, 1101, 1106, 1121, 1133, 1155, 1164, 1170, 1177, 1189, 1194, 1241, 1264, 1268, 1273, 1288, 1292, 1297, 1302, 1318, 1323, 1335, 1350, 1358, 1362, 1369, 1378, 1388, 1396, 1412, 1417, 1427, 1447, 1453, 1465, 1468, 1474, 1480, 1482, 1488, 1491, 1498, 1501, 1509, 1510, 1511, 1517, 1562, 1609, 2888, 2936, 3004, 3006, 3016, 3018, 3019, 3020, 3024, 3026, 3034, 3036, 3048, 3055, 3059, 3060, 3072, 3077, 3085, 3088, 3091, 3106, 3108, 3110, 3110, 3164, 3169, 3190, 3527
Zero-point energy: 271.6 kcal/mol
Entropy at 298.15 K (vibrations below 60 cm^-1 counted as 60): 662.1 J/(mol K)
Rotational constants (GHz): 0.484, 0.174, 0.143